Conformers, computed (gas phase, atoms numbered as in the SMILES, hydrogens last, ±0.4 kJ/mol):

Clc1ccc(CSCc2ccco2)cc1:

| conformer | shape | energy above the lowest (kJ/mol) |
| --- | --- | --- |
| 1 | C4-C5-C6-S7 128°; C5-C6-S7-C8 -60°; C6-S7-C8-C9 -61°; S7-C8-C9-C10 113° | 0.0 |
| 2 | C4-C5-C6-S7 70°; C5-C6-S7-C8 68°; C6-S7-C8-C9 66°; S7-C8-C9-C10 74° | 3.4 |
| 3 | C4-C5-C6-S7 48°; C5-C6-S7-C8 61°; C6-S7-C8-C9 -77°; S7-C8-C9-C10 120° | 3.6 |
| 4 | C4-C5-C6-S7 75°; C5-C6-S7-C8 67°; C6-S7-C8-C9 -78°; S7-C8-C9-C10 -29° | 4.5 |

FC(F)(F)CSCC1CC1:

| conformer | shape | energy above the lowest (kJ/mol) |
| --- | --- | --- |
| 1 | F1-C2-C5-S6 -180°; C2-C5-S6-C7 80°; C5-S6-C7-C8 60°; S6-C7-C8-C9 -164° | 0.0 |
| 2 | F1-C2-C5-S6 -60°; C2-C5-S6-C7 -80°; C5-S6-C7-C8 -170°; S6-C7-C8-C9 -150° | 3.0 |
| 3 | F1-C2-C5-S6 62°; C2-C5-S6-C7 -74°; C5-S6-C7-C8 -52°; S6-C7-C8-C9 -141° | 3.7 |
| 4 | F1-C2-C5-S6 -62°; C2-C5-S6-C7 84°; C5-S6-C7-C8 179°; S6-C7-C8-C9 -148° | 4.2 |
| 5 | F1-C2-C5-S6 178°; C2-C5-S6-C7 107°; C5-S6-C7-C8 -65°; S6-C7-C8-C9 97° | 7.3 |

19
FC(F)(F)CSCC1CC1 conformer 1, 0.0 kJ/mol
F 2.39 -2.47 0.10
C 1.69 -1.76 -0.80
F 2.13 -2.12 -2.01
F 0.42 -2.16 -0.71
C 1.85 -0.29 -0.54
S 0.96 0.78 -1.69
C -0.73 0.73 -1.03
C -0.87 1.23 0.37
C -2.13 0.91 1.12
C -0.84 0.26 1.52
H 1.55 -0.08 0.48
H 2.91 -0.05 -0.65
H -1.13 -0.28 -1.13
H -1.27 1.37 -1.73
H -0.44 2.20 0.56
H -2.86 0.29 0.62
H -2.54 1.67 1.77
H -0.72 -0.79 1.28
H -0.37 0.57 2.45

19
FC(F)(F)CSCC1CC1 conformer 2, 3.0 kJ/mol
F 1.61 -2.31 -2.19
C 0.30 -2.07 -2.17
F -0.26 -2.83 -3.13
F -0.17 -2.51 -1.00
C -0.03 -0.61 -2.41
S 0.68 0.52 -1.21
C -0.50 0.34 0.16
C -0.21 1.41 1.18
C -0.51 1.12 2.62
C 0.91 1.19 2.15
H -1.11 -0.51 -2.45
H 0.38 -0.35 -3.38
H -1.51 0.44 -0.23
H -0.38 -0.64 0.61
H -0.36 2.42 0.84
H -0.88 1.93 3.23
H -0.92 0.15 2.86
H 1.46 0.26 2.07
H 1.51 2.04 2.45

19
FC(F)(F)CSCC1CC1 conformer 3, 3.7 kJ/mol
F 2.21 0.69 1.17
C 2.75 -0.27 0.40
F 3.33 -1.15 1.23
F 3.72 0.30 -0.32
C 1.72 -0.96 -0.45
S 0.88 0.09 -1.64
C -0.25 1.05 -0.58
C -1.10 0.23 0.34
C -2.53 0.65 0.56
C -2.22 -0.59 -0.24
H 2.24 -1.72 -1.04
H 1.01 -1.46 0.20
H -0.87 1.57 -1.30
H 0.32 1.79 -0.03
H -0.60 -0.18 1.21
H -2.95 0.53 1.54
H -2.87 1.52 0.02
H -2.35 -0.55 -1.31
H -2.44 -1.54 0.21

19
FC(F)(F)CSCC1CC1 conformer 4, 4.2 kJ/mol
F 0.36 -2.41 -1.78
C -0.98 -2.47 -1.76
F -1.32 -3.48 -0.97
F -1.38 -2.79 -3.01
C -1.61 -1.16 -1.34
S -1.18 -0.63 0.32
C 0.40 0.20 0.02
C 0.91 0.74 1.32
C 1.73 2.00 1.31
C 0.33 2.02 1.85
H -1.33 -0.40 -2.07
H -2.68 -1.30 -1.38
H 0.24 1.02 -0.69
H 1.11 -0.51 -0.42
H 1.19 -0.00 2.05
H 2.55 2.08 2.01
H 1.91 2.47 0.35
H -0.44 2.49 1.25
H 0.20 2.12 2.92

FC(F)(F)CSCc1ccc(Cl)cc1:

| conformer | shape | energy above the lowest (kJ/mol) |
| --- | --- | --- |
| 1 | F1-C2-C5-S6 -62°; C2-C5-S6-C7 80°; C5-S6-C7-C8 55°; S6-C7-C8-C9 66° | 0.0 |
| 2 | F1-C2-C5-S6 -60°; C2-C5-S6-C7 -83°; C5-S6-C7-C8 -178°; S6-C7-C8-C9 90° | 7.6 |
| 3 | F1-C2-C5-S6 59°; C2-C5-S6-C7 110°; C5-S6-C7-C8 -62°; S6-C7-C8-C9 -68° | 10.1 |
| 4 | F1-C2-C5-S6 177°; C2-C5-S6-C7 175°; C5-S6-C7-C8 60°; S6-C7-C8-C9 -113° | 11.7 |
| 5 | F1-C2-C5-S6 60°; C2-C5-S6-C7 -180°; C5-S6-C7-C8 -180°; S6-C7-C8-C9 90° | 16.9 |

FC(F)(F)CSCc1ccccc1:

| conformer | shape | energy above the lowest (kJ/mol) |
| --- | --- | --- |
| 1 | F1-C2-C5-S6 -62°; C2-C5-S6-C7 81°; C5-S6-C7-C8 54°; S6-C7-C8-C9 66° | 0.0 |
| 2 | F1-C2-C5-S6 180°; C2-C5-S6-C7 84°; C5-S6-C7-C8 178°; S6-C7-C8-C9 87° | 7.8 |
| 3 | F1-C2-C5-S6 -62°; C2-C5-S6-C7 84°; C5-S6-C7-C8 -177°; S6-C7-C8-C9 -90° | 8.2 |
| 4 | F1-C2-C5-S6 -58°; C2-C5-S6-C7 -171°; C5-S6-C7-C8 -60°; S6-C7-C8-C9 -66° | 11.3 |
| 5 | F1-C2-C5-S6 -61°; C2-C5-S6-C7 180°; C5-S6-C7-C8 180°; S6-C7-C8-C9 89° | 16.9 |

FC(F)(F)OCSCOc1ccccc1:

| conformer | shape | energy above the lowest (kJ/mol) |
| --- | --- | --- |
| 1 | F1-C2-O5-C6 -56°; C2-O5-C6-S7 -166°; O5-C6-S7-C8 73°; C6-S7-C8-O9 64°; S7-C8-O9-C10 76° | 0.0 |
| 2 | F1-C2-O5-C6 -179°; C2-O5-C6-S7 -176°; O5-C6-S7-C8 72°; C6-S7-C8-O9 64°; S7-C8-O9-C10 75° | 0.1 |
| 3 | F1-C2-O5-C6 -177°; C2-O5-C6-S7 -161°; O5-C6-S7-C8 70°; C6-S7-C8-O9 65°; S7-C8-O9-C10 -174° | 4.7 |
| 4 | F1-C2-O5-C6 177°; C2-O5-C6-S7 166°; O5-C6-S7-C8 -70°; C6-S7-C8-O9 -67°; S7-C8-O9-C10 176° | 4.7 |

FC(F)(F)OCSCc1ccco1:

| conformer | shape | energy above the lowest (kJ/mol) |
| --- | --- | --- |
| 1 | F1-C2-O5-C6 64°; C2-O5-C6-S7 -168°; O5-C6-S7-C8 70°; C6-S7-C8-C9 64°; S7-C8-C9-C10 -103° | 0.0 |
| 2 | F1-C2-O5-C6 -179°; C2-O5-C6-S7 -175°; O5-C6-S7-C8 70°; C6-S7-C8-C9 68°; S7-C8-C9-C10 94° | 4.8 |
| 3 | F1-C2-O5-C6 -179°; C2-O5-C6-S7 -176°; O5-C6-S7-C8 68°; C6-S7-C8-C9 58°; S7-C8-C9-C10 87° | 5.1 |
| 4 | F1-C2-O5-C6 61°; C2-O5-C6-S7 180°; O5-C6-S7-C8 -83°; C6-S7-C8-C9 54°; S7-C8-C9-C10 88° | 7.1 |